Distorted molecules, calculated positions (bohr) and forces (hartree/bohr, ±0.00018). Atoms in the order of the SMILES, hydrogens last

## O=C(O)CCC(=O)Oc1ccccc1

Energy above the relaxed shape: 0.2517 hartree

24
positions, forces
O -0.827 -1.247 -5.803 0.0106 -0.0480 0.0342
C -2.814 -2.352 -5.406 0.0467 0.1958 -0.2190
O -4.612 -1.324 -7.357 -0.1074 -0.1340 0.1602
C -3.842 -3.471 -3.480 -0.0224 -0.1457 0.0905
C -1.821 -3.818 -1.545 -0.0374 -0.1129 0.0456
C -1.211 -1.699 -0.172 -0.0301 0.1910 0.0119
O -2.706 0.412 -0.421 0.0923 -0.1155 0.0324
O 1.149 -1.819 0.979 -0.0335 0.0339 0.0184
C 1.875 0.427 2.367 0.0236 0.0570 -0.0576
C 2.760 2.780 0.858 -0.0458 -0.1031 0.0948
C 3.399 4.755 2.209 0.1002 0.1101 0.0100
C 3.931 4.920 4.970 -0.1152 -0.1690 -0.1424
C 3.006 2.834 6.128 0.0217 0.0182 0.0616
C 2.090 0.716 4.880 -0.0581 -0.0838 0.0564
H -3.759 -0.561 -8.468 0.1046 0.0829 -0.1157
H -4.448 -5.459 -4.019 0.0053 0.0198 -0.0006
H -5.507 -2.669 -2.926 -0.0381 0.0291 0.0193
H -2.658 -5.272 0.110 0.0201 0.0323 -0.0406
H -0.132 -4.796 -2.165 -0.0006 -0.0004 -0.0074
H 2.606 2.470 -0.973 -0.0006 0.0039 -0.0866
H 4.555 6.444 1.066 -0.0420 -0.0408 0.0257
H 4.707 6.329 5.606 0.0787 0.1471 0.0744
H 3.162 2.814 8.251 -0.0054 -0.0078 -0.0244
H 1.105 -0.883 6.279 0.0329 0.0398 -0.0413

Bond to hydrogen, length, relaxed length, force on H away from its neighbour:
O3–H15 1.595 1.824 0.1762
C4–H16 2.147 2.059 -0.0197
C4–H17 1.929 2.056 0.0505
C5–H18 2.357 2.061 -0.0556
C5–H19 2.048 2.055 0.0019
C10–H20 1.863 2.042 0.0845
C11–H21 2.344 2.042 -0.0626
C12–H22 1.730 2.040 0.1825
C13–H23 2.129 2.041 -0.0247
C14–H24 2.342 2.043 -0.0657

## C=CC[C@@H]1CC[C@@H](CC(C)=O)CC1

Energy above the relaxed shape: 0.0259 hartree

33
positions, forces
C -9.511 2.265 -0.905 0.0488 0.0092 -0.0028
C -7.284 2.631 0.379 -0.0645 -0.0184 -0.0289
C -4.898 3.234 -0.839 0.0219 0.0049 0.0424
C -2.877 1.183 -0.594 0.0157 0.0181 0.0109
C -2.113 0.630 2.111 -0.0245 0.0021 0.0318
C -0.042 -1.355 2.354 -0.0117 -0.0021 -0.0038
C 2.239 -0.591 0.826 0.0353 0.0188 0.0248
C 4.352 -2.528 1.141 -0.0248 0.0085 -0.0725
C 6.829 -1.723 0.040 0.0290 0.0066 0.0266
C 8.807 -3.784 -0.206 -0.0105 -0.0077 0.0117
O 7.412 0.472 -0.313 -0.0085 -0.0040 -0.0066
C 1.640 -0.028 -1.885 -0.0461 -0.0093 -0.0061
C -0.512 1.997 -1.991 0.0042 -0.0180 -0.0579
H -11.185 1.660 0.010 -0.0127 -0.0013 0.0073
H -9.522 2.501 -2.963 -0.0031 -0.0014 0.0085
H -7.411 2.334 2.347 0.0062 -0.0007 0.0213
H -4.221 4.971 0.098 0.0059 -0.0034 -0.0067
H -5.188 3.614 -2.736 -0.0059 0.0096 -0.0401
H -3.583 -0.546 -1.368 -0.0059 -0.0126 -0.0106
H -1.453 2.396 3.048 -0.0031 -0.0076 -0.0069
H -3.834 0.015 3.237 0.0192 0.0055 -0.0119
H 0.398 -1.634 4.379 0.0015 -0.0001 -0.0105
H -0.731 -3.163 1.576 -0.0002 0.0023 0.0051
H 3.033 1.200 1.631 -0.0079 -0.0096 -0.0028
H 3.802 -4.210 0.053 -0.0005 -0.0031 0.0035
H 4.511 -3.103 2.977 0.0111 -0.0135 0.0514
H 10.623 -3.020 -0.616 0.0113 0.0091 -0.0042
H 8.246 -5.012 -1.727 -0.0012 -0.0095 -0.0057
H 8.978 -4.936 1.545 -0.0065 0.0075 -0.0110
H 3.234 0.612 -2.964 0.0089 0.0002 -0.0026
H 0.837 -1.815 -2.745 0.0107 0.0161 0.0033
H -0.989 2.339 -4.104 0.0056 -0.0066 0.0312
H 0.206 3.794 -1.386 0.0024 0.0103 0.0118

Bond to hydrogen, length, relaxed length, force on H away from its neighbour:
C1–H14 2.001 2.042 0.0144
C1–H15 2.072 2.047 -0.0086
C2–H16 1.994 2.050 0.0207
C3–H17 2.086 2.071 -0.0039
C3–H18 1.956 2.066 0.0416
C4–H19 2.022 2.073 0.0169
C5–H20 2.105 2.070 -0.0104
C5–H21 2.147 2.062 -0.0232
C6–H22 2.091 2.065 -0.0098
C6–H23 2.085 2.072 -0.0038
C7–H24 2.118 2.068 -0.0121
C8–H25 2.077 2.068 0.0008
C8–H26 1.930 2.072 0.0538
C10–H27 2.012 2.050 0.0145
C10–H28 2.034 2.062 0.0103
C10–H29 2.103 2.058 -0.0138
C12–H30 2.028 2.061 0.0084
C12–H31 2.140 2.072 -0.0188
C13–H32 2.193 2.065 -0.0323
C13–H33 2.028 2.071 0.0135